# Enthalpies of isomers (calculated, gas phase, 298.15 K)

## C8H12O5 (±1 kJ/mol)

isomer: relative enthalpy (kJ/mol)
COC/C=C/C(=O)OCOC(C)=O: 0.0
COC/C=C\C(=O)OCOC(C)=O: 1.1

## C13H23NO (±3 kJ/mol)

O=C(NC1CCCCCC1)C1CCCC1: 0.0
C1CC[C@H]2N[C@H]3CCCC[C@@H]3OC[C@@H]2C1: 53.5
C1CC[C@]23CCC[C@H]2NCOCC[C@@H]3C1: 94.9
C=C[C@H]1C[C@H]2CCNC[C@@H](CCO)[C@@H]2C1: 137.7
O/N=C/[C@H]1CCC[C@H]2CCCCCC[C@@H]21: 195.5

## C6H9ClO2 (±0.8 kJ/mol)

COCC(=O)/C=C/CCl: 0.0
COCC(=O)/C=C\CCl: 4.5

## C19H19N3O (±1.4 kJ/mol)

C#C[C@H]1c2ccccc2OC[C@]1(C#Cc1c[nH]cn1)NC(C)C: 0.0
C#C[C@H]1c2ccccc2OC[C@@]1(C#Cc1c[nH]cn1)NC(C)C: 4.1